Computed reaction enthalpies from bond strengths (gas phase, 298.15 K, bond dissociation enthalpies in kJ/mol, ±2 kJ/mol)

CC(CC=O)S(C)=O + bromine (BrBr) → bromomethane (CBr) + CS(=O)C(Br)CC=O; broken C-C in CC(CC=O)S(C)=O 368.2, Br-Br in bromine (BrBr) 192.5; formed C-Br in bromomethane (CBr) 293.5, C-Br in CS(=O)C(Br)CC=O 280.3; ΔH 560.7 - 573.8 = -13.1 kJ/mol

CCC[N+](=O)[O-] + chloromethane (CCl) → CCCC[N+](=O)[O-] + hydrogen chloride (Cl); broken C-H in CCC[N+](=O)[O-] 427.2, C-Cl in chloromethane (CCl) 349.7; formed C-C in CCCC[N+](=O)[O-] 377.2, H-Cl in hydrogen chloride (Cl) 431.1; ΔH 776.9 - 808.3 = -31.4 kJ/mol